Isomers (calculated, isolated molecules, 298.15 K)

**C7H11BO5 (±0.2 kcal/mol)**

isomer: enthalpy above the lowest of these (kcal/mol)
COC(=O)[C@@H]1CC[C@H](B(O)O)C1=O: 0.4
COC(=O)[C@@H]1CC[C@@H](B(O)O)C1=O: 0.0

**C13H15N3O3S (±0.9 kcal/mol)**

CC(C)(C(N)=O)c1cccc(S(=O)(=O)c2cc[nH]n2)c1: 0.0
Cc1ccc(NO)cc1Nc1cccc(S(C)(=O)=O)n1: 30.2
C#Cc1cccc(S(N)(=O)=O)c1C(=O)[C@@H]1CCNCN1: 44.7
Cc1ccc2c(NN/C=N\O)cc(S(C)(=O)=O)cc2c1: 44.5

**C15H23N3O4S2 (±0.3 kcal/mol)**

CNc1cc(C(C)(C)CC(C)=O)c(S(C)(=O)=O)c(/C(=N/O)SC)n1: 0.0
CNc1cc(C(C)(C)CC(C)=O)c(S(C)(=O)=O)c(/C(=N\O)SC)n1: 2.5